Electron affinities of radicals, computed (gas phase, 298.15 K, machine-learned potential, ±3 kJ/mol)

| radical | anion | electron affinity (kJ/mol) |
| --- | --- | --- |
| NC(=O)c1nc(C[O])cc(C(F)(F)F)n1 | NC(=O)c1nc(C[O-])cc(C(F)(F)F)n1 | 289 |
| [NH]C(=O)c1nc(CO)cc(C(F)(F)F)n1 | [NH-]C(=O)c1nc(CO)cc(C(F)(F)F)n1 | 338 |